**Calculated heats of reaction (isolated molecules, 298.15 K, ±0.6 kcal/mol)**

reaction	type	ΔH (kcal/mol)
C#CC1CC(S(C)=O)CO1 + O -> C#CC1CC(SC)CO1 + OO	reverse of the oxidation of the sulfur atom with hydrogen peroxide	52.8
C#C + CSC1COC(C)C1 -> C#CC1CC(SC)CO1 + C	reverse of the exchange of groups with methane	-2.4
C=CC1CC(SC)CO1 -> C#CC1CC(SC)CO1 + [H][H]	reverse of the hydrogenation of the C#C bond to C=C	43.2
C#CC1OCC(SC)C1Cl + Cl -> C#CC1CC(SC)CO1 + ClCl	reverse of the chlorination of a saturated carbon	28.0
C#CC1CC(SC)C(Cl)O1 + Cl -> C#CC1CC(SC)CO1 + ClCl	reverse of the chlorination of a saturated carbon	34.5